**Geometry (calculated, isolated molecules, Å, at the energy minimum)**

38
C11H18ClF3N2O3
H 1.773 0.163 -1.573
C 0.072 2.223 -2.344
H 1.102 2.318 -1.999
H 0.621 -0.666 1.934
O 3.168 0.155 4.577
C 0.909 0.378 1.852
H -0.492 -2.499 -0.555
F -1.212 -2.262 1.931
Cl -0.423 1.370 2.453
H -0.315 3.227 -2.510
H -0.758 1.966 -0.378
C -0.333 0.040 -1.176
H -2.600 2.527 -1.952
H 1.434 1.777 0.292
H -0.475 -0.486 -2.126
C -2.264 1.499 -1.818
C -1.417 -1.929 -0.410
C -2.030 -2.439 0.893
C 1.122 -0.106 -0.739
C 1.525 0.706 0.476
O 2.519 -1.511 3.344
H 3.168 -0.653 0.981
C -0.813 1.475 -1.353
C 2.276 0.626 2.487
H -2.917 1.019 -1.093
H 0.087 1.710 -3.308
F -3.185 -1.834 1.166
O -1.179 -0.575 -0.192
N 2.684 -0.319 3.561
H 3.747 1.031 0.840
N -2.258 -2.134 -1.557
H -2.369 0.981 -2.773
H 1.316 -1.162 -0.532
H 2.401 1.628 2.882
C 2.907 0.396 1.105
H -2.327 -3.114 -1.794
F -2.274 -3.753 0.794
H -3.188 -1.772 -1.385
SMILES: CC(C)[C@@H](C[C@@H]1C[C@H]([N+](=O)[O-])[C@H]1Cl)O[C@H](N)C(F)(F)F

38
C11H18ClF3N2O3
Cl -0.095 3.796 -1.296
H 0.723 0.240 -1.784
H -0.925 0.554 4.067
C 0.120 1.018 -1.316
H 0.898 -4.191 1.516
H -2.027 1.438 -1.131
C 0.445 -2.557 0.391
C -0.954 1.786 -2.972
H -1.921 0.423 2.620
F -0.173 -2.552 -1.896
H -0.631 1.234 -3.851
F 0.183 -4.466 -0.967
O -3.022 2.856 -2.979
C -0.922 0.665 2.984
H 2.186 -3.240 1.157
H -0.618 -2.615 0.647
H -1.745 -0.083 -2.023
C 1.535 0.131 2.843
H -0.062 -1.265 2.685
O 0.869 -1.240 0.245
H 1.186 2.463 -2.724
H -0.159 1.878 0.623
O -1.481 3.554 -4.342
C 0.264 2.298 -2.179
C 0.404 1.063 0.168
C 0.582 -3.188 -0.995
N -1.907 2.814 -3.469
C 0.024 -0.243 0.839
C -1.350 0.902 -1.794
H 2.291 -0.482 2.355
H 1.617 -0.022 3.918
C 0.138 -0.240 2.364
H -1.014 -0.485 0.574
H 1.464 1.260 0.337
H 1.755 1.180 2.641
F 1.842 -3.168 -1.429
H -0.728 1.715 2.764
N 1.205 -3.233 1.408
SMILES: CC(C)[C@@H](C[C@H]1C[C@@H]([N+](=O)[O-])[C@H]1Cl)O[C@H](N)C(F)(F)F

17
C4H9BO3
H -1.844 -0.129 -0.439
H 0.823 -2.296 -0.090
C -1.651 1.011 1.113
O -2.172 0.734 -0.174
H -0.170 -1.316 1.764
C 0.743 -1.211 -0.112
H -2.153 0.401 1.872
B 1.306 -0.499 -1.383
H 0.197 1.088 2.180
H 0.353 1.415 0.446
H -1.884 2.055 1.313
C 0.170 -0.656 0.969
O 1.541 0.841 -1.411
C -0.142 0.791 1.185
H 1.407 -2.141 -2.446
O 1.603 -1.208 -2.517
H 1.872 1.120 -2.268
SMILES: OCC/C=C\B(O)O

26
C12H11FO2
C 2.488 2.365 0.457
O 0.334 2.983 -1.446
C -0.517 -1.665 0.159
C -1.451 -3.910 0.231
H -1.120 4.564 -0.729
C 1.190 3.046 0.788
H 2.671 2.207 -0.596
H 3.346 2.618 1.059
C -0.789 -2.852 0.844
C 0.306 3.434 -0.327
F -2.489 -4.774 -1.691
C -1.604 -2.600 -1.798
H 0.594 0.699 -0.766
C -1.845 -3.762 -1.084
C 0.193 -0.589 0.858
H -0.766 -0.643 -1.722
H -0.472 -2.953 1.873
C 1.396 1.552 1.074
H 1.144 3.689 1.652
C -0.943 -1.556 -1.170
O -0.580 4.378 0.049
C 0.690 0.521 0.297
H -1.938 -2.523 -2.822
H 0.327 -0.735 1.925
H 1.497 1.337 2.129
H -1.660 -4.831 0.755
SMILES: O=C(O)[C@@H]1C[C@@H]1/C=C/c1ccc(F)cc1